Hydrolysis of the C(=O)-O bond with O by substituent, calculated (isolated molecules, 298.15 K, machine-learned potential, ±4 kJ/mol):

substituent: molecule | product | reaction enthalpy (kJ/mol)
cyano: N#Cc1cccc(C(=O)OC[N+](=O)[O-])c1 | N#Cc1cccc(C(=O)O)c1 + O=[N+]([O-])CO | -3
chloro: O=C(OC[N+](=O)[O-])c1cccc(Cl)c1 | O=C(O)c1cccc(Cl)c1 + O=[N+]([O-])CO | -1
acetyl: CC(=O)c1cccc(C(=O)OC[N+](=O)[O-])c1 | CC(=O)c1cccc(C(=O)O)c1 + O=[N+]([O-])CO | -1
carbamoyl: NC(=O)c1cccc(C(=O)OC[N+](=O)[O-])c1 | NC(=O)c1cccc(C(=O)O)c1 + O=[N+]([O-])CO | -1
ethynyl: C#Cc1cccc(C(=O)OC[N+](=O)[O-])c1 | C#Cc1cccc(C(=O)O)c1 + O=[N+]([O-])CO | -1
hydroxy: O=C(OC[N+](=O)[O-])c1cccc(O)c1 | O=C(O)c1cccc(O)c1 + O=[N+]([O-])CO | -1
tert-butyl: CC(C)(C)c1cccc(C(=O)OC[N+](=O)[O-])c1 | CC(C)(C)c1cccc(C(=O)O)c1 + O=[N+]([O-])CO | 0
dimethylamino: CN(C)c1cccc(C(=O)OC[N+](=O)[O-])c1 | CN(C)c1cccc(C(=O)O)c1 + O=[N+]([O-])CO | 1